Isomers of C9H11NO3, computed (isolated molecules, 298.15 K, machine-learned potential, ±2 kJ/mol):

isomer: enthalpy above the lowest of these (kJ/mol)
- C=CC[C@@H]1C(=O)NC(=O)[C@H]1C(C)=O: 0.0
- CC(=O)O[C@@H]1CCC(=O)[C@H](C#N)C1: 22.1
- CC(=O)O[C@@H]1C[C@@H](C#N)CCC1=O: 24.5
- COC(=O)[C@@H]1CCC(=O)[C@H](C#N)C1: 44.3
- O=C[C@@H]1C(=O)NC(=O)[C@H]1C1CCC1: 53.6
- C=CC[C@@H]1C(=O)NC(=O)[C@H]1[C@@H]1CO1: 124.7
- CC#C[C@@H]1C(=O)NC(=O)[C@H]1COC: 160.0
- C#CC[C@@H]1C(=O)NC(=O)[C@H]1COC: 163.8